Enthalpies of isomers, computed (isolated molecules, 298.15 K)

C11H10ClN6O2PS (±1.3 kJ/mol)

{"isomer": "C[P@@](c1nnn[nH]1)[C@H](Cl)S(=O)(=O)c1cc2cccnc2cn1", "enthalpy_above_the_lowest_of_these_kj_per_mol": 0.0}
{"isomer": "C[P@@](c1nnn[nH]1)[C@@H](Cl)S(=O)(=O)c1cc2cccnc2cn1", "enthalpy_above_the_lowest_of_these_kj_per_mol": 5.0}

C13H11N5 (±3 kJ/mol)

{"isomer": "c1ccc(CNc2nccc3ncnnc23)cc1", "enthalpy_above_the_lowest_of_these_kj_per_mol": 0.0}
{"isomer": "c1ccc2ncc(NCc3cncnn3)cc2c1", "enthalpy_above_the_lowest_of_these_kj_per_mol": 32.5}
{"isomer": "CN(c1ccnnc1)c1cnc2ccccc2n1", "enthalpy_above_the_lowest_of_these_kj_per_mol": 35.3}

C6H10F2O3 (±0.9 kJ/mol)

{"isomer": "O[C@@H]([C@H](O)CC(F)F)[C@@H]1CO1", "enthalpy_above_the_lowest_of_these_kj_per_mol": 0.0}
{"isomer": "O[C@H]([C@@H]1CO1)[C@@H](O)CC(F)F", "enthalpy_above_the_lowest_of_these_kj_per_mol": 3.7}
{"isomer": "O[C@@H]([C@@H]1CO1)[C@@H](O)CC(F)F", "enthalpy_above_the_lowest_of_these_kj_per_mol": 3.8}
{"isomer": "O[C@@H]([C@@H](O)CC(F)F)[C@H]1CO1", "enthalpy_above_the_lowest_of_these_kj_per_mol": 4.5}

C4H9N3O (±0.8 kJ/mol)

{"isomer": "C/N=C(\\N)CC(N)=O", "enthalpy_above_the_lowest_of_these_kj_per_mol": 0.0}
{"isomer": "C/N=C(/N)CC(N)=O", "enthalpy_above_the_lowest_of_these_kj_per_mol": 14.5}

C18H21N3O2Si (±1.4 kJ/mol)

{"isomer": "C[Si](C)(C)c1[nH]nc2ccc(/C(=N/O)OCc3ccccc3)cc12", "enthalpy_above_the_lowest_of_these_kj_per_mol": 0.0}
{"isomer": "C[Si](C)(C)c1[nH]nc2ccc(/C(=N\\O)OCc3ccccc3)cc12", "enthalpy_above_the_lowest_of_these_kj_per_mol": 3.9}

C3H9NOSSi (±1.4 kJ/mol)

{"isomer": "CC(=O)NC[SiH2]S", "enthalpy_above_the_lowest_of_these_kj_per_mol": 0.0}
{"isomer": "O=CN(C[SiH3])CS", "enthalpy_above_the_lowest_of_these_kj_per_mol": 147.8}